## Computed conformers (isolated molecules, atoms numbered as in the SMILES, hydrogens last, ±0.4 kJ/mol)

### CC(=O)NC[C@H](C#N)CC#N

conformer	shape	ΔE (kJ/mol)
1	C1-C2-N4-C5 177°; C2-N4-C5-C6 -71°; N4-C5-C6-C7 -61°; C5-C6-C9-C10 57°	0.0
2	C1-C2-N4-C5 180°; C2-N4-C5-C6 95°; N4-C5-C6-C7 60°; C5-C6-C9-C10 -173°	1.7
3	C1-C2-N4-C5 180°; C2-N4-C5-C6 92°; N4-C5-C6-C7 50°; C5-C6-C9-C10 -68°	2.6
4	C1-C2-N4-C5 176°; C2-N4-C5-C6 -71°; N4-C5-C6-C7 -57°; C5-C6-C9-C10 -59°	3.2
5	C1-C2-N4-C5 175°; C2-N4-C5-C6 -74°; N4-C5-C6-C7 -61°; C5-C6-C9-C10 -177°	4.7

### CC(=O)NC[C@H](C#N)CCl

conformer	shape	ΔE (kJ/mol)
1	C1-C2-N4-C5 176°; C2-N4-C5-C6 -71°; N4-C5-C6-C7 -61°; C5-C6-C9-Cl10 61°	0.0
2	C1-C2-N4-C5 178°; C2-N4-C5-C6 70°; N4-C5-C6-C7 174°; C5-C6-C9-Cl10 54°	1.5
3	C1-C2-N4-C5 175°; C2-N4-C5-C6 -75°; N4-C5-C6-C7 -60°; C5-C6-C9-Cl10 -176°	4.7
4	C1-C2-N4-C5 -176°; C2-N4-C5-C6 -97°; N4-C5-C6-C7 -171°; C5-C6-C9-Cl10 -174°	7.6
5	C1-C2-N4-C5 -174°; C2-N4-C5-C6 92°; N4-C5-C6-C7 68°; C5-C6-C9-Cl10 82°	9.0

19
CC(=O)NC[C@H](C#N)CCl conformer 1, 0.0 kJ/mol
C -0.5734 -2.2351 -2.1317
C -0.3657 -1.5971 -0.7841
O -1.0608 -1.8639 0.1827
N 0.6521 -0.6977 -0.6948
C 0.8761 0.0202 0.5356
C -0.2148 1.0676 0.8005
C -0.2320 2.0561 -0.2814
N -0.2257 2.8055 -1.1620
C -0.0767 1.7210 2.1667
Cl 1.4725 2.5838 2.3471
H 0.1930 -1.9651 -2.8544
H -1.5470 -1.9324 -2.5111
H -0.5869 -3.3141 -2.0021
H 1.1244 -0.4035 -1.5295
H 0.8634 -0.6904 1.3606
H 1.8517 0.4968 0.4940
H -1.1732 0.5423 0.7904
H -0.8650 2.4474 2.3339
H -0.1121 0.9586 2.9395

19
CC(=O)NC[C@H](C#N)CCl conformer 2, 1.5 kJ/mol
C -1.1547 2.2635 1.5679
C -0.9593 1.3675 0.3727
O -0.9245 1.7945 -0.7690
N -0.8337 0.0389 0.6341
C -0.6934 -0.9185 -0.4366
C 0.6724 -0.8166 -1.1380
C 0.7917 -1.9062 -2.1093
N 0.8667 -2.7768 -2.8664
C 1.8487 -0.8017 -0.1728
Cl 1.8238 -2.1957 0.9402
H -2.1614 2.6741 1.5264
H -0.4551 3.0921 1.5011
H -1.0208 1.7471 2.5158
H -0.8109 -0.2832 1.5835
H -0.8155 -1.9144 -0.0202
H -1.4703 -0.7491 -1.1799
H 0.6967 0.1293 -1.6835
H 2.7924 -0.8371 -0.7067
H 1.8074 0.0923 0.4406

19
CC(=O)NC[C@H](C#N)CCl conformer 3, 4.7 kJ/mol
C 0.7455 -1.3465 -2.7389
C 0.4105 -1.2792 -1.2722
O -0.3228 -2.0740 -0.7119
N 1.0096 -0.2619 -0.5847
C 0.6689 -0.0340 0.7961
C -0.7078 0.6336 0.9601
C -0.6951 1.9232 0.2641
N -0.6023 2.9245 -0.3067
C -1.0430 0.7937 2.4346
Cl -2.6712 1.4637 2.6676
H 1.8113 -1.5240 -2.8742
H 0.4929 -0.4092 -3.2331
H 0.1831 -2.1571 -3.1877
H 1.4548 0.4757 -1.1009
H 1.4396 0.5873 1.2497
H 0.6443 -0.9960 1.3040
H -1.4546 -0.0057 0.4880
H -0.3433 1.4639 2.9269
H -1.0204 -0.1780 2.9193

19
CC(=O)NC[C@H](C#N)CCl conformer 4, 7.6 kJ/mol
C 1.2980 2.2379 -1.5811
C 1.1632 1.0441 -0.6720
O 1.9059 0.0820 -0.7412
N 0.1347 1.0939 0.2235
C -0.0581 0.0617 1.2142
C -1.0894 -0.9950 0.7773
C -1.3724 -1.8723 1.9179
N -1.5534 -2.5349 2.8477
C -0.5984 -1.7956 -0.4215
Cl -1.8750 -2.8835 -1.0169
H 0.6370 3.0586 -1.3116
H 1.0788 1.9238 -2.5994
H 2.3299 2.5771 -1.5526
H -0.4218 1.9271 0.2729
H 0.9020 -0.4194 1.3922
H -0.3931 0.5189 2.1430
H -2.0201 -0.4936 0.5051
H -0.3323 -1.1294 -1.2337
H 0.2644 -2.4014 -0.1637

### CC(=O)NC[C@H](C#N)Oc1ccccc1

conformer	shape	ΔE (kJ/mol)
1	C1-C2-N4-C5 177°; C2-N4-C5-C6 -74°; N4-C5-C6-C7 -64°; C5-C6-O9-C10 -82°; C6-O9-C10-C11 -178°	0.0
2	C1-C2-N4-C5 -172°; C2-N4-C5-C6 73°; N4-C5-C6-C7 -177°; C5-C6-O9-C10 -163°; C6-O9-C10-C11 -7°	0.9
3	C1-C2-N4-C5 179°; C2-N4-C5-C6 -75°; N4-C5-C6-C7 -58°; C5-C6-O9-C10 -166°; C6-O9-C10-C11 -4°	1.3
4	C1-C2-N4-C5 -176°; C2-N4-C5-C6 72°; N4-C5-C6-C7 177°; C5-C6-O9-C10 -120°; C6-O9-C10-C11 22°	5.3
5	C1-C2-N4-C5 174°; C2-N4-C5-C6 -118°; N4-C5-C6-C7 58°; C5-C6-O9-C10 -166°; C6-O9-C10-C11 174°	6.4

### CC(=O)O[C@H](C#N)CBr

conformer	shape	ΔE (kJ/mol)
1	C1-C2-O4-C5 -180°; C2-O4-C5-C6 -85°; O4-C5-C8-Br9 -67°	0.0
2	C1-C2-O4-C5 178°; C2-O4-C5-C6 -153°; O4-C5-C8-Br9 -177°	1.3
3	C1-C2-O4-C5 179°; C2-O4-C5-C6 -79°; O4-C5-C8-Br9 -175°	2.7
4	C1-C2-O4-C5 178°; C2-O4-C5-C6 -78°; O4-C5-C8-Br9 62°	4.9
5	C1-C2-O4-C5 179°; C2-O4-C5-C6 62°; O4-C5-C8-Br9 -55°	5.9

15
CC(=O)O[C@H](C#N)CBr conformer 1, 0.0 kJ/mol
C -2.1877 -0.8337 -1.1184
C -0.8622 -0.1435 -1.1068
O -0.3319 0.4145 -2.0256
O -0.2944 -0.2269 0.1313
C 0.9710 0.4063 0.2575
C 2.0358 -0.5130 -0.1841
N 2.8856 -1.2379 -0.4811
C 1.1798 0.7422 1.7195
Br -0.0794 2.0927 2.2844
H -2.8389 -0.3856 -0.3714
H -2.6274 -0.7482 -2.1049
H -2.0514 -1.8805 -0.8560
H 1.0042 1.3001 -0.3637
H 2.1747 1.1446 1.8764
H 1.0223 -0.1312 2.3428

15
CC(=O)O[C@H](C#N)CBr conformer 2, 1.3 kJ/mol
C 2.3331 0.1068 1.1767
C 0.9600 0.5333 0.7676
O 0.4965 1.6370 0.8535
O 0.2629 -0.5226 0.2639
C -1.0832 -0.2222 -0.1185
C -1.8325 -1.4786 0.0004
N -2.4161 -2.4717 0.0872
C -1.0913 0.3194 -1.5374
Br -2.8882 0.8065 -2.0496
H 2.8542 -0.3182 0.3217
H 2.8743 0.9629 1.5611
H 2.2603 -0.6676 1.9370
H -1.5023 0.5190 0.5606
H -0.7376 -0.4245 -2.2431
H -0.4901 1.2205 -1.5811

15
CC(=O)O[C@H](C#N)CBr conformer 3, 2.7 kJ/mol
C 0.0457 1.9949 1.7349
C 0.4660 0.6692 1.1866
O 1.3162 -0.0540 1.6218
O -0.2664 0.3569 0.0765
C 0.0768 -0.8854 -0.5384
C 1.2964 -0.7198 -1.3463
N 2.2362 -0.5569 -1.9981
C -1.1205 -1.2580 -1.3908
Br -0.8613 -3.0010 -2.1776
H -1.0179 1.9779 1.9619
H 0.2133 2.7650 0.9851
H 0.6194 2.2110 2.6282
H 0.2661 -1.6393 0.2239
H -1.2642 -0.5508 -2.2000
H -2.0059 -1.3097 -0.7677

15
CC(=O)O[C@H](C#N)CBr conformer 4, 4.9 kJ/mol
C 0.4680 2.1201 1.4386
C 0.6820 0.6960 1.0391
O 1.5152 -0.0542 1.4644
O -0.2214 0.3267 0.0864
C -0.0661 -1.0009 -0.3980
C 1.0469 -1.0704 -1.3594
N 1.9144 -1.1417 -2.1191
C -1.3788 -1.4392 -1.0084
Br -1.8970 -0.3567 -2.5213
H -0.5576 2.2592 1.7725
H 0.6251 2.7606 0.5733
H 1.1637 2.3789 2.2278
H 0.1747 -1.6642 0.4347
H -1.3018 -2.4621 -1.3619
H -2.1675 -1.3520 -0.2689

### CC(=O)O[C@H](C#N)CC(F)(F)F

conformer	shape	ΔE (kJ/mol)
1	C1-C2-O4-C5 -180°; C2-O4-C5-C6 -83°; O4-C5-C8-C9 -74°; C5-C8-C9-F10 -56°	0.0
2	C1-C2-O4-C5 -178°; C2-O4-C5-C6 -159°; O4-C5-C8-C9 46°; C5-C8-C9-F10 169°	3.7
3	C1-C2-O4-C5 178°; C2-O4-C5-C6 -77°; O4-C5-C8-C9 -167°; C5-C8-C9-F10 -63°	3.9
4	C1-C2-O4-C5 179°; C2-O4-C5-C6 -153°; O4-C5-C8-C9 -171°; C5-C8-C9-F10 57°	3.9
5	C1-C2-O4-C5 178°; C2-O4-C5-C6 -78°; O4-C5-C8-C9 55°; C5-C8-C9-F10 170°	8.3

18
CC(=O)O[C@H](C#N)CC(F)(F)F conformer 1, 0.0 kJ/mol
C -1.3426 2.3744 -1.1041
C -0.4964 1.1594 -1.3053
O 0.1965 0.9102 -2.2510
O -0.6046 0.3213 -0.2326
C 0.1744 -0.8669 -0.3191
C -0.5417 -1.8766 -1.1169
N -1.1084 -2.6887 -1.7122
C 0.3983 -1.3833 1.0937
C 1.4051 -0.5649 1.8636
F 2.5749 -0.5005 1.2147
F 1.6367 -1.1206 3.0555
F 1.0019 0.6885 2.0772
H -1.2166 3.0425 -1.9477
H -1.0539 2.8697 -0.1796
H -2.3852 2.0777 -1.0114
H 1.1184 -0.6521 -0.8186
H -0.5398 -1.3898 1.6439
H 0.7831 -2.4003 1.0500

18
CC(=O)O[C@H](C#N)CC(F)(F)F conformer 2, 3.7 kJ/mol
C 2.6231 -0.2672 0.9937
C 1.1535 -0.5214 1.0726
O 0.4815 -0.5690 2.0670
O 0.6318 -0.6930 -0.1716
C -0.7802 -0.8925 -0.1980
C -1.0849 -1.5518 -1.4744
N -1.3728 -2.0987 -2.4500
C -1.5632 0.4052 -0.0035
C -1.0749 1.5683 -0.8333
F -1.9566 2.5713 -0.7794
F -0.9066 1.2458 -2.1157
F 0.0916 2.0474 -0.3829
H 2.7925 0.6624 0.4538
H 3.1054 -1.0673 0.4373
H 3.0307 -0.1989 1.9952
H -1.0614 -1.5709 0.6075
H -1.5027 0.7004 1.0408
H -2.6066 0.2298 -0.2589

18
CC(=O)O[C@H](C#N)CC(F)(F)F conformer 3, 3.9 kJ/mol
C 2.5003 -0.7362 -1.9336
C 1.7479 -0.7805 -0.6429
O 2.0946 -1.3063 0.3760
O 0.5566 -0.1215 -0.7597
C -0.2556 -0.1478 0.4140
C -0.9030 -1.4653 0.5286
N -1.4268 -2.4934 0.5829
C -1.2582 0.9842 0.2409
C -2.0094 1.3143 1.5051
F -2.7637 0.3007 1.9295
F -1.1706 1.6319 2.5000
F -2.8117 2.3624 1.3072
H 1.9308 -1.2601 -2.6985
H 3.4663 -1.2084 -1.7998
H 2.6220 0.2950 -2.2566
H 0.3675 0.0069 1.2938
H -0.7078 1.8764 -0.0491
H -1.9791 0.7477 -0.5379

18
CC(=O)O[C@H](C#N)CC(F)(F)F conformer 4, 3.9 kJ/mol
C 3.0980 -0.5973 0.2811
C 1.8221 0.1256 -0.0097
O 1.6629 1.0069 -0.8091
O 0.8119 -0.3542 0.7672
C -0.4469 0.2986 0.5764
C -1.1696 0.1474 1.8447
N -1.7403 0.0276 2.8417
C -1.1725 -0.3394 -0.6048
C -2.4131 0.4097 -1.0207
F -2.1370 1.6847 -1.3160
F -3.3456 0.4154 -0.0662
F -2.9510 -0.1492 -2.1071
H 3.8901 -0.1830 -0.3310
H 2.9724 -1.6567 0.0680
H 3.3416 -0.4990 1.3365
H -0.2781 1.3566 0.3794
H -0.4952 -0.3282 -1.4558
H -1.4496 -1.3654 -0.3745

### CC(=O)O[C@H](C#N)CN

conformer	shape	ΔE (kJ/mol)
1	C1-C2-O4-C5 178°; C2-O4-C5-C6 -78°; O4-C5-C8-N9 62°; C5-C8-N9-H16 63°	0.0
2	C1-C2-O4-C5 179°; C2-O4-C5-C6 -152°; O4-C5-C8-N9 179°; C5-C8-N9-H16 -60°	1.9
3	C1-C2-O4-C5 179°; C2-O4-C5-C6 -81°; O4-C5-C8-N9 -62°; C5-C8-N9-H16 -63°	2.3
4	C1-C2-O4-C5 178°; C2-O4-C5-C6 -131°; O4-C5-C8-N9 -60°; C5-C8-N9-H16 65°	3.3
5	C1-C2-O4-C5 179°; C2-O4-C5-C6 -153°; O4-C5-C8-N9 178°; C5-C8-N9-H16 -78°	3.7

17
CC(=O)O[C@H](C#N)CN conformer 1, 0.0 kJ/mol
C 1.5989 0.8204 2.1788
C 1.3923 -0.0971 1.0157
O 2.1835 -0.8850 0.5780
O 0.1512 0.0733 0.4818
C -0.1313 -0.7346 -0.6629
C 0.5211 -0.1581 -1.8501
N 0.9679 0.3160 -2.8049
C -1.6496 -0.7555 -0.8371
N -2.2761 0.5245 -1.0798
H 1.5726 1.8509 1.8305
H 0.7971 0.6924 2.9019
H 2.5588 0.6080 2.6344
H 0.2616 -1.7385 -0.5062
H -1.8820 -1.4297 -1.6607
H -2.0650 -1.1897 0.0718
H -1.9518 0.9262 -1.9496
H -2.0490 1.1765 -0.3415

17
CC(=O)O[C@H](C#N)CN conformer 2, 1.9 kJ/mol
C -0.6471 -0.3813 2.9063
C -0.0613 0.2311 1.6738
O 0.8761 0.9812 1.6264
O -0.7437 -0.1726 0.5711
C -0.2655 0.3719 -0.6619
C -1.4102 0.4230 -1.5786
N -2.2654 0.4467 -2.3559
C 0.8542 -0.4984 -1.2465
N 1.3777 -0.0359 -2.5120
H -1.6869 -0.0765 3.0030
H -0.0790 -0.0604 3.7715
H -0.6273 -1.4654 2.8214
H 0.1035 1.3833 -0.4929
H 1.6573 -0.5219 -0.5119
H 0.4716 -1.5117 -1.3619
H 0.6582 0.0027 -3.2215
H 1.7879 0.8840 -2.4305

17
CC(=O)O[C@H](C#N)CN conformer 3, 2.3 kJ/mol
C -2.4035 -1.3253 -0.3618
C -1.5077 -0.1482 -0.5837
O -1.8160 0.9032 -1.0713
O -0.2461 -0.4194 -0.1492
C 0.7055 0.6284 -0.3373
C 1.1952 0.6175 -1.7241
N 1.6362 0.5977 -2.7923
C 1.8487 0.3773 0.6456
N 1.4585 0.4185 2.0373
H -2.0230 -2.1789 -0.9184
H -2.4078 -1.5914 0.6929
H -3.4058 -1.0796 -0.6921
H 0.2283 1.5895 -0.1478
H 2.2797 -0.5984 0.4249
H 2.6204 1.1238 0.4619
H 1.1166 1.3335 2.2971
H 0.7210 -0.2481 2.2181

17
CC(=O)O[C@H](C#N)CN conformer 4, 3.3 kJ/mol
C 0.5764 -0.5307 2.5846
C -0.2700 -0.4803 1.3517
O -1.4698 -0.4454 1.3180
O 0.5154 -0.4869 0.2416
C -0.1691 -0.4869 -1.0144
C 0.4206 -1.5463 -1.8412
N 0.8807 -2.3477 -2.5355
C -0.0186 0.8809 -1.6876
N -0.5614 1.9843 -0.9279
H -0.0495 -0.3824 3.4566
H 1.0646 -1.5020 2.6388
H 1.3547 0.2269 2.5357
H -1.2212 -0.7099 -0.8412
H 1.0398 1.0622 -1.8697
H -0.5115 0.8275 -2.6586
H -0.0513 2.1115 -0.0652
H -1.5300 1.8253 -0.6857